Proton affinities (calculated, isolated molecules, 298.15 K, ±2 kJ/mol)

CC(=S)OCc1ccccc1

{"ion_formed": "CC(=[SH+])OCc1ccccc1", "atom": "S", "proton_affinity_kj_per_mol": 869.8}
{"ion_formed": "CC(=S)[OH+]Cc1ccccc1", "atom": "O", "proton_affinity_kj_per_mol": 769.6}

O=C1C=CC(=O)C(c2ccco2)=C1

{"ion_formed": "O=C1C=CC(=[OH+])C=C1c1ccco1", "atom": "O", "proton_affinity_kj_per_mol": 868.6}
{"ion_formed": "O=C1C=CC(=[OH+])C(c2ccco2)=C1", "atom": "O", "proton_affinity_kj_per_mol": 829.5}

N#Cc1ccc(C2C=CCOO2)cc1

{"ion_formed": "[NH+]#Cc1ccc(C2C=CCOO2)cc1", "atom": "N", "proton_affinity_kj_per_mol": 825.9}
{"ion_formed": "N#Cc1ccc(C2C=CCO[OH+]2)cc1", "atom": "O", "proton_affinity_kj_per_mol": 764.9}
{"ion_formed": "N#Cc1ccc(C2C=CC[OH+]O2)cc1", "atom": "O", "proton_affinity_kj_per_mol": 755.2}

COC(=O)C(=O)C(=O)C(C)C

{"ion_formed": "COC(=[OH+])C(=O)C(=O)C(C)C", "atom": "O", "proton_affinity_kj_per_mol": 831.3}
{"ion_formed": "COC(=O)C(=O)C(=[OH+])C(C)C", "atom": "O", "proton_affinity_kj_per_mol": 829.3}
{"ion_formed": "COC(=O)C(=[OH+])C(=O)C(C)C", "atom": "O", "proton_affinity_kj_per_mol": 775.9}